**Calculated isomers (gas phase, 298.15 K, machine-learned potential, ±1.3 kJ/mol)**

C13H20ClN3OS2:

isomer: relative enthalpy (kJ/mol)
- CS[C@H]1CC[C@@H](COc2nccnn2)[C@H]([C@@H](C)CCl)S1: 8.8
- CS[C@H]1CC[C@H](COc2nccnn2)[C@H]([C@H](C)CCl)S1: 5.8
- CS[C@H]1CC[C@H](COc2nccnn2)[C@@H]([C@H](C)CCl)S1: 2.9
- CS[C@H]1CC[C@H](COc2nccnn2)[C@@H]([C@@H](C)CCl)S1: 0.0

C11H16O:

- C=CO[C@H](C=C)/C=C\C1CCC1: 3.3
- C=CO[C@H](C=C)/C=C/C1CCC1: 0.0

C17H27N3OSSi:

- C[Si](C)(C)[C@]12SCNC[C@@H]1CCC[C@@H]2CC(=O)c1cccnn1: 9.6
- C[Si](C)(C)[C@]12SCNC[C@@H]1CCC[C@H]2CC(=O)c1cccnn1: 5.4
- C[Si](C)(C)[C@]12SCNC[C@H]1CCC[C@H]2CC(=O)c1cccnn1: 4.6
- C[Si](C)(C)[C@]12SCNC[C@H]1CCC[C@@H]2CC(=O)c1cccnn1: 0.0